## Calculated geometry and vibrations (isolated molecules, Å, at the energy minimum)

### NCCC(=O)C(=O)Cc1ccc([N+](=O)[O-])cc1, C11H12N2O4

Harmonic vibrations (cm^-1): 26, 29, 38, 58, 68, 78, 110, 125, 172, 201, 257, 276, 294, 323, 351, 391, 408, 418, 474, 520, 528, 530, 547, 640, 647, 692, 718, 762, 781, 820, 843, 852, 870, 881, 901, 924, 959, 986, 998, 1032, 1037, 1051, 1099, 1119, 1133, 1140, 1192, 1199, 1224, 1257, 1290, 1307, 1327, 1336, 1348, 1376, 1386, 1420, 1450, 1473, 1482, 1525, 1534, 1583, 1648, 1655, 1659, 1760, 1765, 3013, 3072, 3079, 3086, 3138, 3144, 3188, 3200, 3234, 3234, 3500, 3593
Zero-point energy: 591 kJ/mol
Entropy at 298.15 K (vibrations below 60 cm^-1 counted as 60): 540.8 J/(mol K)
Rotational constants (GHz): 0.878, 0.267, 0.252

29
C11H12N2O4
N 1.660 -0.754 0.923
C 1.826 -2.184 0.676
C 2.012 -2.411 -0.823
C 0.870 -1.747 -1.541
O -0.190 -2.293 -1.756
C 1.070 -0.296 -2.003
O 2.186 0.150 -2.141
C -0.189 0.499 -2.279
C -0.811 0.923 -0.972
C -0.364 2.083 -0.338
C -0.878 2.462 0.892
C -1.845 1.659 1.478
N -2.391 2.047 2.784
O -3.246 1.328 3.278
O -1.954 3.065 3.301
C -2.315 0.504 0.873
C -1.788 0.140 -0.358
H 2.514 -0.253 0.709
H 1.445 -0.578 1.894
H 0.912 -2.685 0.994
H 2.661 -2.641 1.215
H 2.954 -1.976 -1.156
H 1.997 -3.475 -1.051
H 0.097 1.365 -2.870
H -0.883 -0.125 -2.838
H 0.397 2.689 -0.810
H -0.547 3.356 1.397
H -3.072 -0.087 1.364
H -2.126 -0.765 -0.842

### Nc1ccc(CC(=O)C(=O)CC(F)(F)F)cc1, C11H10F3NO2

Harmonic vibrations (cm^-1): 19, 21, 38, 57, 64, 74, 126, 144, 202, 254, 287, 297, 334, 358, 390, 405, 413, 417, 474, 512, 533, 538, 552, 572, 624, 637, 652, 713, 749, 752, 813, 831, 845, 854, 881, 933, 957, 963, 974, 1034, 1037, 1093, 1122, 1147, 1179, 1194, 1201, 1224, 1279, 1293, 1301, 1310, 1333, 1347, 1361, 1366, 1465, 1469, 1475, 1558, 1634, 1657, 1675, 1762, 1771, 3076, 3099, 3141, 3169, 3170, 3173, 3185, 3190, 3568, 3670
Zero-point energy: 520 kJ/mol
Entropy at 298.15 K (vibrations below 60 cm^-1 counted as 60): 534.0 J/(mol K)
Rotational constants (GHz): 0.639, 0.376, 0.302

27
C11H10F3NO2
N -3.268 1.103 -2.129
C -2.343 0.990 -1.091
C -1.396 1.993 -0.871
C -0.511 1.902 0.192
C -0.552 0.821 1.071
C 0.469 0.707 2.181
C 1.727 0.145 1.577
O 2.740 0.771 1.368
C 1.690 -1.343 1.194
O 1.014 -2.117 1.828
C 2.589 -1.779 0.057
C 1.908 -1.576 -1.275
F 0.794 -2.307 -1.376
F 1.564 -0.298 -1.465
F 2.714 -1.931 -2.279
C -1.498 -0.177 0.849
C -2.386 -0.095 -0.214
H -3.648 0.225 -2.441
H -2.953 1.662 -2.904
H -1.355 2.844 -1.538
H 0.227 2.682 0.337
H 0.109 0.032 2.956
H 0.704 1.677 2.612
H 2.812 -2.836 0.164
H 3.500 -1.185 0.054
H -1.535 -1.033 1.510
H -3.117 -0.878 -0.367

### O=C(CB(O)O)C(=O)CB(O)O, C4H8B2O6

Harmonic vibrations (cm^-1): 18, 30, 63, 72, 93, 159, 177, 248, 264, 341, 353, 387, 429, 451, 476, 514, 580, 587, 612, 641, 699, 716, 751, 785, 798, 854, 869, 898, 1020, 1032, 1038, 1089, 1106, 1120, 1136, 1205, 1238, 1331, 1362, 1376, 1440, 1453, 1464, 1469, 1718, 1758, 3020, 3049, 3143, 3146, 3747, 3773, 3849, 3853
Zero-point energy: 382 kJ/mol
Entropy at 298.15 K (vibrations below 60 cm^-1 counted as 60): 470.8 J/(mol K)
Rotational constants (GHz): 1.824, 0.455, 0.398

20
C4H8B2O6
O -0.412 1.829 1.243
C -0.808 0.968 0.492
C -2.195 0.410 0.503
B -2.319 -1.006 1.229
O -3.146 -1.085 2.302
O -1.659 -2.110 0.803
C 0.190 0.378 -0.528
O -0.055 -0.710 -1.030
C 1.422 1.156 -0.835
B 2.738 0.273 -0.971
O 2.709 -1.031 -1.340
O 3.924 0.886 -0.732
H -2.839 1.131 1.000
H -2.526 0.269 -0.530
H -3.173 -1.975 2.662
H -1.114 -1.915 0.031
H 1.259 1.601 -1.824
H 1.538 1.978 -0.134
H 1.804 -1.336 -1.473
H 4.665 0.290 -0.868

### O=C(CB(O)O)C(=O)C[N+](=O)[O-], C4H6BNO6

Harmonic vibrations (cm^-1): 26, 41, 66, 79, 100, 135, 169, 216, 296, 344, 378, 442, 458, 502, 540, 574, 610, 640, 661, 728, 749, 787, 843, 887, 947, 963, 1037, 1066, 1108, 1163, 1204, 1234, 1316, 1344, 1362, 1406, 1450, 1454, 1466, 1620, 1756, 1773, 3046, 3112, 3142, 3184, 3751, 3851
Zero-point energy: 323 kJ/mol
Entropy at 298.15 K (vibrations below 60 cm^-1 counted as 60): 460.6 J/(mol K)
Rotational constants (GHz): 2.224, 0.492, 0.447

18
C4H6BNO6
O 0.898 -1.446 0.665
C 0.121 -0.595 0.293
C -1.342 -0.780 0.094
B -1.783 -0.984 -1.428
O -2.518 -2.090 -1.708
O -1.484 -0.107 -2.417
C 0.733 0.770 -0.048
O 0.274 1.493 -0.901
C 2.024 1.105 0.667
N 1.793 1.042 2.139
O 2.763 0.949 2.861
O 0.626 1.127 2.504
H -1.653 -1.642 0.679
H -1.853 0.114 0.462
H -2.769 -2.123 -2.634
H -0.972 0.645 -2.098
H 2.327 2.122 0.437
H 2.815 0.399 0.434

### O=C(CBr)C(=O)CC(F)(F)F, C5H4BrF3O2

Harmonic vibrations (cm^-1): 24, 28, 62, 102, 123, 127, 209, 315, 335, 348, 369, 510, 524, 539, 568, 604, 672, 730, 832, 867, 906, 935, 1004, 1125, 1136, 1191, 1226, 1284, 1309, 1316, 1426, 1450, 1458, 1770, 1786, 3081, 3124, 3132, 3210
Zero-point energy: 238 kJ/mol
Entropy at 298.15 K (vibrations below 60 cm^-1 counted as 60): 452.5 J/(mol K)
Rotational constants (GHz): 1.650, 0.338, 0.316

15
C5H4BrF3O2
O -1.960 0.612 0.874
C -1.055 1.050 0.207
C -0.922 2.496 -0.173
Br 0.490 3.213 0.954
C 0.035 0.106 -0.324
O 0.712 0.440 -1.262
C 0.113 -1.224 0.382
C 1.139 -2.162 -0.195
F 0.886 -2.457 -1.470
F 2.372 -1.662 -0.124
F 1.136 -3.314 0.489
H -1.833 3.036 0.052
H -0.594 2.623 -1.198
H -0.864 -1.704 0.355
H 0.346 -1.053 1.433

### O=C(CBr)C(=O)Cc1ccc(C(F)(F)F)cc1, C11H8BrF3O2

Harmonic vibrations (cm^-1): 7, 17, 28, 47, 53, 72, 106, 126, 160, 210, 241, 301, 314, 365, 382, 408, 418, 443, 494, 513, 546, 584, 602, 604, 644, 649, 697, 749, 758, 801, 842, 856, 867, 912, 950, 979, 993, 1038, 1043, 1091, 1122, 1138, 1178, 1190, 1208, 1209, 1222, 1230, 1297, 1324, 1339, 1352, 1358, 1451, 1456, 1471, 1558, 1631, 1668, 1764, 1770, 3078, 3122, 3144, 3184, 3191, 3208, 3212, 3213
Zero-point energy: 450 kJ/mol
Entropy at 298.15 K (vibrations below 60 cm^-1 counted as 60): 545.0 J/(mol K)
Rotational constants (GHz): 0.602, 0.221, 0.191

25
C11H8BrF3O2
O -1.321 2.396 1.737
C -2.010 1.496 1.319
C -3.099 1.689 0.303
Br -2.425 0.906 -1.345
C -1.819 0.067 1.849
O -2.776 -0.668 1.915
C -0.415 -0.308 2.255
C 0.406 -0.442 0.994
C 1.193 0.611 0.536
C 1.885 0.503 -0.664
C 1.787 -0.664 -1.412
C 2.490 -0.766 -2.732
F 3.601 -0.023 -2.767
F 1.711 -0.345 -3.740
F 2.841 -2.025 -3.015
C 1.001 -1.722 -0.967
C 0.313 -1.607 0.232
H -3.999 1.143 0.561
H -3.278 2.742 0.123
H -0.006 0.476 2.890
H -0.462 -1.247 2.801
H 1.258 1.522 1.116
H 2.499 1.320 -1.014
H 0.933 -2.628 -1.551
H -0.307 -2.424 0.577